**Computed acidities of C#CC=CCC1CC1 (gas phase, 298.15 K, from a machine-learned potential, ±0.5 kcal/mol)**

ion formed: atom | deprotonation enthalpy (kcal/mol)
- [C-]#CC=CCC1CC1: C | 372.4